Proton affinities, calculated (isolated molecules, 298.15 K, machine-learned potential, ±0.5 kcal/mol)

N=CCOC(F)(F)F

ion formed          atom  proton affinity (kcal/mol)
[NH2+]=CCOC(F)(F)F  N     210.4

N=CCOc1ccccc1

ion formed          atom  proton affinity (kcal/mol)
[NH2+]=CCOc1ccccc1  N     219.9

N=CCc1ccc(Cl)cc1

ion formed             atom  proton affinity (kcal/mol)
[NH2+]=CCc1ccc(Cl)cc1  N     220.9

N=CCc1ccc(F)cc1

ion formed            atom  proton affinity (kcal/mol)
[NH2+]=CCc1ccc(F)cc1  N     221.2

N=CCc1ccco1

ion formed        atom  proton affinity (kcal/mol)
[NH2+]=CCc1ccco1  N     221.6

N=CCc1cccs1

ion formed        atom  proton affinity (kcal/mol)
[NH2+]=CCc1cccs1  N     221.9

N=CCc1ccncc1

ion formed         atom  proton affinity (kcal/mol)
N=CCc1cc[nH+]cc1   N     228.6
[NH2+]=CCc1ccncc1  N     217.9

C#CC(CC(F)F)=NO

ion formed            atom  proton affinity (kcal/mol)
C#CC(CC(F)F)=[NH+]O   N     202.2
C#CC(CC(F)F)=N[OH2+]  O     176.8